A distorted molecule: computed positions (Å) and forces (kcal/mol/Å, ±0.2); atoms in the order of the SMILES, hydrogens last

O=C(CC(=O)c1ccncc1)Cc1ccccc1

Energy above the relaxed shape: 15.8 kcal/mol

atom,x (Å),y (Å),z (Å),Fx (kcal/mol/Å),Fy (kcal/mol/Å),Fz (kcal/mol/Å)
O1,2.008,-0.282,2.504,-0.2,0.3,0.8
C2,1.949,-0.807,1.415,0.9,-0.2,-1.7
C3,1.191,-2.112,1.210,-0.2,0.0,0.0
C4,0.094,-2.009,0.163,0.5,0.4,0.6
O5,0.182,-2.604,-0.888,-0.1,-0.4,-0.7
C6,-1.084,-1.139,0.462,-0.5,0.3,0.5
C7,-1.295,-0.558,1.710,-0.6,0.2,-0.3
C8,-2.407,0.259,1.883,0.5,-0.6,-0.5
N9,-3.288,0.526,0.917,-0.4,0.5,0.5
C10,-3.073,-0.038,-0.276,0.3,-0.3,-0.1
C11,-1.999,-0.871,-0.552,0.0,-0.1,-0.2
C12,2.597,-0.184,0.195,1.4,-5.2,-3.0
C13,1.573,0.646,-0.552,-6.1,29.0,46.1
C14,1.257,0.365,-1.880,-4.2,8.1,7.4
C15,0.298,1.118,-2.550,0.3,-0.5,-1.0
C16,-0.360,2.152,-1.896,7.2,-4.2,7.4
C17,-0.051,2.437,-0.568,29.2,-9.8,48.3
C18,0.941,1.716,0.222,-58.9,-49.3,-247.8
H19,0.781,-2.411,2.172,-0.1,-0.1,0.1
H20,1.887,-2.871,0.855,0.1,0.0,0.0
H21,-0.612,-0.710,2.534,0.2,0.0,0.2
H22,-2.594,0.724,2.841,-0.2,0.1,0.1
H23,-3.797,0.193,-1.046,0.0,0.1,0.0
H24,-1.857,-1.302,-1.532,0.0,0.0,0.0
H25,3.416,0.441,0.543,0.6,0.2,0.0
H26,2.986,-0.960,-0.464,1.0,-0.8,0.6
H27,1.748,-0.456,-2.384,0.7,0.0,1.5
H28,0.063,0.891,-3.581,-0.1,-0.2,-0.2
H29,-1.110,2.733,-2.413,0.0,0.5,1.4
H30,-0.564,3.235,-0.051,-3.7,2.6,-3.5
H31,1.147,1.905,1.132,32.3,29.9,143.3

Bond to hydrogen, length, relaxed length, force on H away from its neighbour:
C3–H19 1.088 1.088 0.2
C3–H20 1.089 1.089 0.1
C7–H21 1.081 1.081 0.3
C8–H22 1.081 1.081 0.2
C10–H23 1.082 1.082 0.0
C11–H24 1.080 1.080 0.0
C12–H25 1.087 1.087 0.6
C12–H26 1.090 1.090 0.6
C14–H27 1.081 1.081 -0.4
C15–H28 1.082 1.082 0.3
C16–H29 1.080 1.080 -0.4
C17–H30 1.080 1.080 2.0
C18–H31 0.952 1.083 149.9